## Isomers, calculated (isolated molecules, 298.15 K)

### C3H5N3O2 (±1.5 kJ/mol)

isomer	enthalpy above the lowest of these (kJ/mol)
COc1[nH]nnc1O	0
NNc1cc(O)on1	54

### C11H10N2O4S (±3 kJ/mol)

isomer	enthalpy above the lowest of these (kJ/mol)
NS(=O)(=O)c1cccc(NC(=O)c2ccoc2)c1	0
CC(=O)Nc1ncccc1S(=O)(=O)c1ccco1	49
CC(=O)c1ccc(NS(=O)(=O)c2ccoc2)cn1	73
COC(=O)c1ncc2cc(O)c(NO)cc2c1S	81
CS[C@H]1C(=O)NC(=O)[C@@H]1c1ccc([N+](=O)[O-])cc1	129
CS(=O)(=O)CC(=O)O/N=C/c1ccc(C#N)cc1	150
O=S(=O)(Nc1ccoc1)c1cccc(/C=N/O)c1	219
C=C[C@H](S/C=C\[N+](=O)[O-])c1ccc([N+](=O)[O-])cc1	591

### C7H10F3NO (±2 kJ/mol)

isomer	enthalpy above the lowest of these (kJ/mol)
NC(=O)[C@H]1CC[C@H](C(F)(F)F)C1	0
CC(=O)N[C@H]1CC[C@@H]1C(F)(F)F	87
N[C@H]1CCC=C[C@@H]1OC(F)(F)F	117
NC[C@H]1CCC=C1OC(F)(F)F	142
CN(C)[C@H]1C=C(OC(F)(F)F)C1	278

### C7H14S (±0.8 kJ/mol)

isomer	enthalpy above the lowest of these (kJ/mol)
CC(C)C/C=C/CS	0
CC(C)C/C=C\CS	4

### C11H20ClFN2O4S2 (±1.3 kJ/mol)

isomer	enthalpy above the lowest of these (kJ/mol)
COC(=O)[C@]1(Cl)CCCN[C@]1(F)S(=O)(=O)CN(C)CSC	0
COC(=O)[C@]1(Cl)CCCN[C@@]1(F)S(=O)(=O)CN(C)CSC	1

### C13H15NO3 (±1.1 kJ/mol)

isomer	enthalpy above the lowest of these (kJ/mol)
C=C[C@H](O/C=C\CC(=O)O)c1ccc(N)cc1	0
C=C[C@H](O/C=C/CC(=O)O)c1ccc(N)cc1	4

### C11H13ClN4O6S (±1.4 kJ/mol)

isomer	enthalpy above the lowest of these (kJ/mol)
CCO/N=C\NC(=O)c1ncc(S(=O)(=O)N(C)C(=O)O)cc1Cl	0
CCO/N=C/NC(=O)c1ncc(S(=O)(=O)N(C)C(=O)O)cc1Cl	14

### C5H8N2O3S (±0.9 kJ/mol)

isomer	enthalpy above the lowest of these (kJ/mol)
N#C[C@H]1CC[C@@]1(O)S(N)(=O)=O	0
N#C[C@H]1CC[C@]1(O)S(N)(=O)=O	7